## Reaction thermochemistry, calculated (isolated molecules, 298.15 K, ±3 kJ/mol)

reaction: ΔH (kJ/mol)
- CC(=O)C1CC1C=CCCO + CO (methanol) ⇌ COC(C)(O)C1CC1C=CCCO: -19
- CC(=O)C1CC1C=CCCO + [H][H] (hydrogen) ⇌ CC(O)C1CC1C=CCCO: -41
- CC(=O)C1CC1C=CCCO + Cl (hydrogen chloride) ⇌ CC(=O)C1CC1C(Cl)CCCO: -57
- CC(=O)C1CC1C=CCCO ⇌ CC(=O)C1CC1C=CCC=O + [H][H] (hydrogen): 82
- CC(=O)C1CC1C=CCCO + O (water) ⇌ CC(=O)C1CC1C(O)CCCO: -35
- CC(=O)C1CC1C=CCCO + O (water) ⇌ CC(=O)C1CC1CC(O)CCO: -39
- CC(=O)C1CC1C=CCCO + [H][H] (hydrogen) ⇌ CC(=O)C(C)CC=CCCO: -132
- CC(=O)C1CC1C=CCCO + CN (methylamine) ⇌ CN=C(C)C1CC1C=CCCO + O (water): 19
- CC(=O)C1CC1C=CCN + C (methane) ⇌ CC=CC1CC1C(C)=O + CN (methylamine): 17
- CC(=O)C1CC1C=CCN + O (water) ⇌ CC(=O)C1CC1CC(O)CN: -58
- CC(=O)C1CC1C=CCN + Cl (hydrogen chloride) ⇌ CC(=O)C1CC1CC(Cl)CN: -71
- CC(=O)C1CC1C=CCN + CO (methanol) ⇌ COC(C)(O)C1CC1C=CCN: -31
- CC(=O)C1CC1C=CCN + C#N (hydrogen cyanide) ⇌ CC(O)(C#N)C1CC1C=CCN: -35
- CC(=O)C1CC1C=CCN + Br (hydrogen bromide) ⇌ CC(=O)C1CC1C(Br)CCN: -77
- CC(=O)C1CC1C=CCN + Cl (hydrogen chloride) ⇌ CC(=O)C1CC1C(Cl)CCN: -71
- CC(=O)C1CC1C=CCN + C=CC=C (1,3-butadiene) ⇌ CC(=O)C1CC1C1CC=CCC1CN: -168
- CC(=O)C1CC1C=CO + ClCl (chlorine) ⇌ CC(=O)C1CC1(Cl)C=CO + Cl (hydrogen chloride): -109
- CC(=O)C1CC1C=CO + C#N (hydrogen cyanide) ⇌ CC(O)(C#N)C1CC1C=CO: -33
- CC(=O)C1CC1C=CO + [H][H] (hydrogen) ⇌ CC(=O)CCCC=CO: -132
- CC(=O)C1CC1C=CO + [H][H] (hydrogen) ⇌ CC(=O)C(C)CC=CO: -146
- CC(=O)C1CC1C=CO + C (methane) ⇌ CC (ethane) + O=CC1CC1C=CO: 45
- CC(=O)C1CC1C=CO + NO (hydroxylamine) ⇌ CC(=NO)C1CC1C=CO + O (water): -47
- CC(=O)C1CC1C=CO + O (water) ⇌ CC(=O)C1CC1C(O)CO: -31
- CC(=O)C1CC1C=CO + CN (methylamine) ⇌ CN=C(C)C1CC1C=CO + O (water): 1
- CC(=O)C=CC1CC1B(O)O + [H][H] (hydrogen) ⇌ CC(=O)CCC1CC1B(O)O: -108
- CC(=O)C=CC1CC1B(O)O + O (water) ⇌ CC(=O)CC(O)C1CC1B(O)O: -38
- CC(=O)C=CC1CC1B(O)O + CN (methylamine) ⇌ CN=C(C)C=CC1CC1B(O)O + O (water): 5
- CC(=O)C=CC1CC1B(O)O + O (water) ⇌ CC(=O)C(O)CC1CC1B(O)O: -30
- CC(=O)C=CC1CC1B(O)O + Br (hydrogen bromide) ⇌ CC(=O)C(Br)CC1CC1B(O)O: -48
- CC(=O)C=CC1CC1B(O)O + [H][H] (hydrogen) ⇌ CC(=O)C=CCCCB(O)O: -127
- CC(=O)C=CC1CC1B(O)O + O (water) ⇌ CC(O)(O)C=CC1CC1B(O)O: -10
- CC(=O)C=CC1CC1B(O)O + [H][H] (hydrogen) ⇌ CC(=O)C=CCC(C)B(O)O: -122
- CC(=O)C=CC1CC1c1ccc(C#N)cc1 + C=CC=C (1,3-butadiene) ⇌ CC(=O)C1CC=CCC1C1CC1c1ccc(C#N)cc1: -167
- CC(=O)C=CC1CC1c1ccc(C#N)cc1 + O (water) ⇌ CC(O)(O)C=CC1CC1c1ccc(C#N)cc1: -10
- CC(=O)C=CC1CC1c1ccc(C#N)cc1 + ClCl (chlorine) ⇌ CC(=O)C=CC1CC1(Cl)c1ccc(C#N)cc1 + Cl (hydrogen chloride): -116
- CC(=O)C=CC1CC1c1ccc(C#N)cc1 + [H][H] (hydrogen) ⇌ CC(=O)CCC1CC1c1ccc(C#N)cc1: -118
- CC(=O)C=CC1CC1c1ccc(C#N)cc1 + Cl (hydrogen chloride) ⇌ CC(=O)C(Cl)CC1CC1c1ccc(C#N)cc1: -46
- CC(=O)C=CC1CC1c1ccc(C#N)cc1 + C (methane) ⇌ CC=CC1CC1c1ccc(C#N)cc1 + CC=O (acetaldehyde): 45
- CC(=O)C=CC1CC1c1ccc(C#N)cc1 + O[N+](=O)[O-] (nitric acid) ⇌ CC(=O)C=CC1CC1c1ccc(C#N)cc1[N+](=O)[O-] + O (water): -104
- CC(=O)C=CC1CC1c1ccc(C#N)cc1 + BrBr (bromine) ⇌ CC(=O)C(Br)C(Br)C1CC1c1ccc(C#N)cc1: -106
- CC(=O)CC1CC1C=CB(O)O + Cl (hydrogen chloride) ⇌ CC(=O)CC1CC1CC(Cl)B(O)O: -50
- CC(=O)CC1CC1C=CB(O)O + [H][H] (hydrogen) ⇌ CC(=O)CCC(C)C=CB(O)O: -147
- CC(=O)CC1CC1C=CB(O)O + O (water) ⇌ CC(=O)CC1CC1C(O)CB(O)O: -41
- CC(=O)CC1CC1C=CB(O)O + Br (hydrogen bromide) ⇌ CC(=O)CC1CC1CC(Br)B(O)O: -54
- CC(=O)CC1CC1C=CB(O)O + O (water) ⇌ CC(O)(O)CC1CC1C=CB(O)O: -19
- CC(=O)CC1CC1C=CB(O)O + C (methane) ⇌ CC=O (acetaldehyde) + CCC1CC1C=CB(O)O: 48
- CC(=O)CC1CC1C=CB(O)O + C#N (hydrogen cyanide) ⇌ CC(O)(C#N)CC1CC1C=CB(O)O: -42
- CC(=O)CC1CC1C=CB(O)O + C (methane) ⇌ CC (ethane) + O=CCC1CC1C=CB(O)O: 51
- CC(=O)CC1CC1C=COc1ccccc1 + ClCl (chlorine) ⇌ CC(=O)C(Cl)C1CC1C=COc1ccccc1 + Cl (hydrogen chloride): -114
- CC(=O)CC1CC1C=COc1ccccc1 + BrBr (bromine) ⇌ CC(=O)CC1CC1C(Br)C(Br)Oc1ccccc1: -122
- CC(=O)CC1CC1C=COc1ccccc1 + CO (methanol) ⇌ COC(C)(O)CC1CC1C=COc1ccccc1: -32
- CC(=O)CC1CC1C=COc1ccccc1 + [H][H] (hydrogen) ⇌ CC(=O)CC1CC1CCOc1ccccc1: -116
- CC(=O)CC1CC1C=COc1ccccc1 + O (water) ⇌ CC(O)(O)CC1CC1C=COc1ccccc1: -33
- CC(=O)CC1CC1C=COc1ccccc1 + C=CC=C (1,3-butadiene) ⇌ CC(=O)CC1CC1C1CC=CCC1Oc1ccccc1: -169
- CC(=O)CC1CC1C=COc1ccccc1 + O (water) ⇌ CC(=O)CC1CC1CC(O)Oc1ccccc1: -63
- CC(=O)CC1CC1C=COc1ccccc1 + Br (hydrogen bromide) ⇌ CC(=O)CC1CC1C(Br)COc1ccccc1: -66
- CC(=O)NC=CC1CC1P(C)C + C=CC=C (1,3-butadiene) ⇌ CC(=O)NC1CC=CCC1C1CC1P(C)C: -156
- CC(=O)NC=CC1CC1P(C)C + O (water) ⇌ CC(=O)NCC(O)C1CC1P(C)C: -36
- CC(=O)NC=CC1CC1P(C)C + BrBr (bromine) ⇌ CC(=O)NC(Br)C(Br)C1CC1P(C)C: -106
- CC(=O)NC=CC1CC1P(C)C + Cl (hydrogen chloride) ⇌ CC(=O)NCC(Cl)C1CC1P(C)C: -60
- CC(=O)NC=CC1CC1P(C)C + Br (hydrogen bromide) ⇌ CC(=O)NC(Br)CC1CC1P(C)C: -66
- CC(=O)NC=CC1CC1P(C)C + C (methane) ⇌ C=CNC(C)=O + CC1CC1P(C)C: 25
- CC(=O)NC=CC1CC1P(C)C + ClCl (chlorine) ⇌ CC(=O)NC=CC1CC1(Cl)P(C)C + Cl (hydrogen chloride): -121
- CC(=O)NC=CC1CC1P(C)C + [H][H] (hydrogen) ⇌ CC(=O)NCCC1CC1P(C)C: -105